## Torsional energies, computed (gas phase, the rest relaxed at each angle, atoms numbered as in the SMILES, hydrogens last, ±0.4 kJ/mol)

### CS(=O)(=O)[C@@H]1CC(=O)NC1=O

| C1-S2-C5-C6 angle (degrees) | energy (kJ/mol) |
| --- | --- |
| -120 | 26.2 |
| -60 | 21.5 |
| 0 | 38.5 |
| 60 | 18.6 |
| 120 | 18.6 |
| 180 | 0.0 |

### CC[SiH2]C

| C1-C2-Si3-C4 angle (degrees) | energy (kJ/mol) |
| --- | --- |
| -120 | 7.3 |
| -60 | 0.0 |
| 0 | 8.3 |
| 60 | 0.0 |
| 120 | 7.3 |
| 180 | 0.0 |

### CC(=O)Nc1cnco1

| C2-N4-C5-C6 angle (degrees) | energy (kJ/mol) |
| --- | --- |
| -120 | 10.5 |
| -60 | 9.9 |
| 0 | 0.0 |
| 60 | 9.9 |
| 120 | 10.5 |
| 180 | 22.3 |

### C#CCC(F)=C=O

| C2-C3-C4-F5 angle (degrees) | energy (kJ/mol) |
| --- | --- |
| -120 | 12.7 |
| -60 | 4.0 |
| 0 | 20.8 |
| 60 | 4.0 |
| 120 | 12.7 |
| 180 | 0.0 |

### COC(=O)c1ccc([SiH3])cc1

| O2-C3-C5-C6 angle (degrees) | energy (kJ/mol) |
| --- | --- |
| -120 | 16.9 |
| -60 | 16.3 |
| 0 | 0.0 |
| 60 | 16.3 |
| 120 | 16.9 |
| 180 | 0.0 |

### Cl/C=C/c1cccs1

| C2-C3-C4-C5 angle (degrees) | energy (kJ/mol) |
| --- | --- |
| -120 | 10.8 |
| -60 | 10.1 |
| 0 | 4.8 |
| 60 | 10.1 |
| 120 | 10.8 |
| 180 | 0.0 |